Isomers (calculated, isolated molecules, 298.15 K):

**C19H28N2O2S (±0.3 kcal/mol)**

| isomer | ΔH relative to the lowest isomer listed (kcal/mol) |
| --- | --- |
| CCO[C@@H]1CCCC[C@@H]2[C@@H]1CCCS[C@@H]2C(=O)Nc1cccnc1 | 0.0 |
| CCO[C@@H]1CCCC[C@@H]2[C@H]1CCCS[C@H]2C(=O)Nc1cccnc1 | 1.4 |
| CCO[C@@H]1CCCC[C@@H]2[C@@H]1CCCS[C@H]2C(=O)Nc1cccnc1 | 2.6 |
| CCO[C@@H]1CCCC[C@@H]2[C@H]1CCCS[C@@H]2C(=O)Nc1cccnc1 | 3.7 |

**C15H20FN5O (±0.3 kcal/mol)**

| isomer | ΔH relative to the lowest isomer listed (kcal/mol) |
| --- | --- |
| CN(C)c1ncc2c(n1)[C@@H](Cc1ccno1)C[C@H]2N(C)CF | 0.0 |
| CN(C)c1ncc2c(n1)[C@@H](Cc1ccno1)C[C@@H]2N(C)CF | 1.1 |

**C11H14ClN (±0.2 kcal/mol)**

| isomer | ΔH relative to the lowest isomer listed (kcal/mol) |
| --- | --- |
| NC[C@@H]1CC[C@H]1c1ccc(Cl)cc1 | 0.0 |
| NC[C@@H]1CC[C@@H]1c1ccc(Cl)cc1 | 1.4 |

**C15H22N4S (±0.3 kcal/mol)**

| isomer | ΔH relative to the lowest isomer listed (kcal/mol) |
| --- | --- |
| c1cc(/N=N/[C@@H]2C[C@@H]3CCC[C@H]3[C@@H]3SCNC[C@H]32)c[nH]1 | 0.0 |
| c1cc(/N=N/[C@@H]2C[C@@H]3CCC[C@H]3[C@H]3SCNC[C@H]32)c[nH]1 | 1.3 |
| c1cc(/N=N/[C@@H]2C[C@@H]3CCC[C@H]3[C@@H]3SCNC[C@@H]32)c[nH]1 | 3.9 |

**C11H21N3 (±0.2 kcal/mol)**

| isomer | ΔH relative to the lowest isomer listed (kcal/mol) |
| --- | --- |
| NN[C@@H]1N[C@@H]2CCCC[C@@]23CCC[C@@H]13 | 0.0 |
| NN[C@@H]1N[C@H]2CCCC[C@]23CCC[C@@H]13 | 10.4 |
| NN[C@@H]1N[C@@H]2CCCC[C@@]23CCC[C@H]13 | 12.3 |

**C12H13Cl (±0.2 kcal/mol)**

| isomer | ΔH relative to the lowest isomer listed (kcal/mol) |
| --- | --- |
| Cl/C=C\[C@@H]1C[C@H]1Cc1ccccc1 | 0.0 |
| Cl/C=C\[C@@H]1C[C@@H]1Cc1ccccc1 | 1.0 |
| Cl/C=C/[C@@H]1C[C@H]1Cc1ccccc1 | 1.2 |
| Cl/C=C/[C@@H]1C[C@@H]1Cc1ccccc1 | 1.8 |

**C9H12N4O5S (±0.3 kcal/mol)**

| isomer | ΔH relative to the lowest isomer listed (kcal/mol) |
| --- | --- |
| NC(=O)[C@@H]1CC[C@@H](S(=O)(=O)N[C@@H]2Cc3nonc32)O1 | 0.0 |
| NC(=O)[C@@H]1CC[C@H](S(=O)(=O)N[C@@H]2Cc3nonc32)O1 | 1.1 |
| NC(=O)[C@@H]1CC[C@H](S(=O)(=O)N[C@H]2Cc3nonc32)O1 | 1.6 |
| NC(=O)[C@@H]1CC[C@@H](S(=O)(=O)N[C@H]2Cc3nonc32)O1 | 3.5 |

**C10H11ClO2 (±0.6 kcal/mol)**

| isomer | ΔH relative to the lowest isomer listed (kcal/mol) |
| --- | --- |
| O=C(O)C[C@@H](Cl)Cc1ccccc1 | 0.0 |
| CC(=O)C[C@@H](Cl)Oc1ccccc1 | 23.7 |
| CC(=O)COCc1ccc(Cl)cc1 | 31.8 |
| COc1ccc(C[C@@H](Cl)C=O)cc1 | 35.1 |
| Cl[C@@H](COc1ccccc1)[C@H]1CO1 | 56.3 |
| Clc1ccc(COC[C@@H]2CO2)cc1 | 59.2 |